Relaxed molecules: calculated positions (nm); atoms in no particular order

atom	x (nm)	y (nm)	z (nm)
H1	-0.0385	-0.2733	0.0237
H2	0.1654	-0.1692	-0.4864
C3	-0.1438	-0.1036	-0.2887
H4	-0.1587	-0.0709	0.1693
C5	-0.0235	-0.1306	-0.3672
O6	0.2144	0.3019	0.3708
H7	0.1915	0.0607	-0.0379
C8	-0.0701	-0.0092	0.1659
H9	-0.0646	0.0701	-0.1877
C10	0.0777	-0.1508	-0.4296
O11	-0.0967	-0.2164	-0.0269
C12	0.0762	0.1508	0.2652
C13	-0.1133	-0.0240	-0.1618
C14	-0.0243	-0.1003	-0.0651
O15	0.0332	0.2413	0.4727
H16	0.2489	0.2094	0.1537
C17	0.1271	0.0648	0.0490
H18	-0.2067	-0.0002	-0.1104
H19	-0.1007	0.0790	0.3607
H20	-0.2147	-0.0480	-0.3502
H21	-0.1912	-0.1979	-0.2616
C22	0.0122	-0.0141	0.0534
N23	0.1105	0.2380	0.3782
H24	0.0676	-0.1290	-0.1174
C25	-0.0386	0.0736	0.2728
C26	0.1602	0.1481	0.1549

Bonds of each atom but hydrogen, with their lengths:
C3: C5 0.1462, C13 0.1529, H20 0.1091, H21 0.1090
C5: C3 0.1462, C10 0.1206
O6: N23 0.1222
C8: H4 0.1080, C22 0.1395, C25 0.1388
C10: H2 0.1061, C5 0.1206
O11: H1 0.0958, C14 0.1421
C12: N23 0.1468, C25 0.1386, C26 0.1387
C13: C3 0.1529, H9 0.1091, C14 0.1520, H18 0.1092
C14: O11 0.1421, C13 0.1520, C22 0.1510, H24 0.1096
O15: N23 0.1221
C17: H7 0.1082, C22 0.1395, C26 0.1387
C22: C8 0.1395, C14 0.1510, C17 0.1395
N23: O6 0.1222, C12 0.1468, O15 0.1221
C25: C8 0.1388, C12 0.1386, H19 0.1078
C26: C12 0.1387, H16 0.1078, C17 0.1387

Double bond: O15=N23
Triple bond: C5#C10
Aromatic bonds: C8:C22, C8:C25, C12:C25, C12:C26, C17:C22, C17:C26

SMILES: C#CCC[C@H](O)c1ccc([N+](=O)[O-])cc1

Atoms in the order of the SMILES: C10, C5, C3, C13, C14, O11, C22, C17, C26, C12, N23, O15, O6, C25, C8


atom	x (nm)	y (nm)	z (nm)
C1	0.0215	-0.1721	-0.1638
H2	-0.1483	0.2541	0.2463
C3	0.1331	-0.3706	-0.0826
H4	0.0415	0.3637	0.1406
C5	-0.1461	0.1780	0.1685
H6	-0.0773	-0.0066	-0.2483
H7	0.1594	-0.0933	0.0747
H8	0.0134	-0.2219	-0.2595
H9	-0.0729	0.2046	-0.1557
H10	-0.2478	0.1433	0.1514
C11	-0.1077	0.1525	-0.0663
C12	0.0872	-0.2470	-0.0571
C13	-0.0309	-0.0486	-0.1596
H14	-0.0857	0.0936	0.2039
C15	0.0419	0.2862	0.0641
H16	0.1821	-0.4289	-0.0059
H17	0.1118	0.2075	0.0944
H18	0.1225	-0.4155	-0.1804
O19	-0.0295	0.0319	-0.0509
H20	0.0052	-0.1608	0.1217
H21	-0.2125	0.1241	-0.0779
H22	0.0771	0.3301	-0.0291
H23	0.1530	-0.2554	0.1460
N24	-0.0936	0.2367	0.0462
C25	0.1024	-0.1860	0.0794

Bonds of each atom but hydrogen, with their lengths:
C1: H8 0.1082, C12 0.1460, C13 0.1342
C3: C12 0.1343, H16 0.1081, H18 0.1081
C5: H2 0.1089, H10 0.1088, H14 0.1097, N24 0.1455
C11: H9 0.1092, O19 0.1446, H21 0.1092, N24 0.1412
C12: C1 0.1460, C3 0.1343, C25 0.1503
C13: C1 0.1342, H6 0.1086, O19 0.1353
C15: H4 0.1089, H17 0.1095, H22 0.1089, N24 0.1454
O19: C11 0.1446, C13 0.1353
N24: C5 0.1455, C11 0.1412, C15 0.1454
C25: H7 0.1089, C12 0.1503, H20 0.1090, H23 0.1087

Double bonds: C1=C13, C3=C12

SMILES: C=C(C)/C=C\OCN(C)C

Atoms in the order of the SMILES: C3, C12, C25, C1, C13, O19, C11, N24, C5, C15


atom	x (nm)	y (nm)	z (nm)
H1	-0.2016	0.0615	0.0491
H2	0.3013	0.0534	0.2307
H3	0.0010	0.0884	0.1807
H4	0.2358	-0.1471	0.0840
H5	-0.1685	0.1728	-0.2345
H6	-0.2310	0.2354	-0.0081
S7	0.0194	-0.2867	0.0817
N8	0.0885	-0.0483	-0.0187
H9	0.0562	0.0391	-0.0569
H10	-0.1733	-0.2132	-0.0842
C11	-0.1252	-0.0394	-0.1962
C12	-0.0006	-0.1496	-0.0111
C13	0.2064	0.0412	0.1796
C14	0.2118	-0.0444	0.0565
C15	-0.2014	0.1341	-0.0311
H16	0.1018	0.1591	0.3184
N17	-0.1123	-0.1336	-0.0872
C18	0.0973	0.0996	0.2284
C19	-0.1670	0.0992	-0.1548
H20	-0.1988	-0.0796	-0.2659
H21	-0.0309	-0.0338	-0.2514
H22	0.2912	-0.0083	-0.0092

Bonds of each atom but hydrogen, with their lengths:
S7: C12 0.1668
N8: H9 0.1007, C12 0.1351, C14 0.1445
C11: N17 0.1446, C19 0.1506, H20 0.1090, H21 0.1094
C12: S7 0.1668, N8 0.1351, N17 0.1361
C13: H2 0.1085, C14 0.1500, C18 0.1330
C14: H4 0.1090, N8 0.1445, C13 0.1500, H22 0.1092
C15: H1 0.1082, H6 0.1080, C19 0.1331
N17: H10 0.1003, C11 0.1446, C12 0.1361
C18: H3 0.1080, C13 0.1330, H16 0.1080
C19: H5 0.1085, C11 0.1506, C15 0.1331

Double bonds: S7=C12, C13=C18, C15=C19

SMILES: C=CCNC(=S)NCC=C

Atoms in the order of the SMILES: C15, C19, C11, N17, C12, S7, N8, C14, C13, C18


atom	x (nm)	y (nm)	z (nm)
H1	-0.0026	0.0794	-0.0408
C2	-0.1148	-0.4874	0.2184
H3	-0.0839	-0.4649	0.3203
C4	0.0406	0.0755	0.0584
H5	0.1461	0.1845	0.2101
H6	0.0878	0.5386	-0.0722
C7	0.1497	0.3002	0.0373
C8	0.0177	-0.0336	0.1351
H9	-0.1293	-0.3955	-0.0558
H10	-0.1994	-0.5556	0.2224
H11	-0.2671	-0.2943	-0.0083
H12	-0.1017	-0.1470	-0.0055
C13	0.1312	0.2320	-0.2049
C14	-0.0588	-0.1481	0.0938
H15	0.1123	0.1946	-0.4153
H16	-0.0313	-0.2529	0.2743
C17	0.0698	0.4850	-0.2790
C18	0.1063	0.2686	-0.3365
C19	-0.2082	-0.3817	0.0192
H20	-0.0318	-0.5374	0.1671
H21	0.0452	0.5855	-0.3110
C22	0.1165	0.1886	0.1058
H23	0.0605	-0.0364	0.2350
H24	0.1986	0.3799	0.0921
H25	-0.2732	-0.4688	0.0182
H26	0.1594	0.1302	-0.1820
C27	0.0937	0.4586	-0.1449
C28	-0.0776	-0.2539	0.1762
N29	-0.1546	-0.3649	0.1522
N30	0.0751	0.3926	-0.3753
C31	0.1237	0.3284	-0.1041

Bonds of each atom but hydrogen, with their lengths:
C2: H3 0.1088, H10 0.1087, H20 0.1096, N29 0.1448
C4: H1 0.1083, C8 0.1353, C22 0.1442
C7: C22 0.1351, H24 0.1084, C31 0.1465
C8: C4 0.1353, C14 0.1438, H23 0.1087
C13: C18 0.1388, H26 0.1081, C31 0.1397
C14: C8 0.1438, H12 0.1082, C28 0.1354
C17: H21 0.1083, C27 0.1387, N30 0.1336
C18: C13 0.1388, H15 0.1083, N30 0.1336
C19: H9 0.1097, H11 0.1089, H25 0.1087, N29 0.1444
C22: C4 0.1442, H5 0.1085, C7 0.1351
C27: H6 0.1083, C17 0.1387, C31 0.1397
C28: C14 0.1354, H16 0.1085, N29 0.1372
N29: C2 0.1448, C19 0.1444, C28 0.1372
N30: C17 0.1336, C18 0.1336
C31: C7 0.1465, C13 0.1397, C27 0.1397

Double bonds: C4=C8, C7=C22, C14=C28
Aromatic bonds: C13:C18, C13:C31, C17:C27, C17:N30, C18:N30, C27:C31

SMILES: CN(C)/C=C/C=C/C=C\c1ccncc1

Atoms in the order of the SMILES: C2, N29, C19, C28, C14, C8, C4, C22, C7, C31, C27, C17, N30, C18, C13